Geometry (calculated, gas phase, Å, at the energy minimum)

**CN(C)[C@@]1(CN)O[C@@H](O)C[C@H]2CCCC[C@H]21, C12H24N2O2**

Rotational constants (GHz): 0.684, 0.483, 0.379

40
C12H24N2O2
C -0.6217 -1.2444 -1.7517
C -1.2092 0.0647 -1.2306
H 1.2778 2.6427 1.4879
O 1.3840 -2.4261 -2.1053
H 2.9041 -0.3429 2.6459
H 2.2924 -1.4068 1.3764
C -2.5787 -0.4926 1.3201
H 1.1163 2.5508 -0.4929
O 1.4303 -0.7920 -0.5518
C 1.4339 1.6128 -0.9479
H 1.2219 -0.8749 2.6822
C 0.9852 0.4542 -0.0233
H 0.3943 1.5673 2.5808
N 2.8618 1.6663 -1.2009
H -0.9743 0.8447 -1.9589
C 1.3494 1.7211 2.0600
H 2.1167 1.8658 2.8200
H 3.1249 0.8974 -1.8042
C 0.8833 -1.1623 -1.8041
H 3.3334 1.4923 -0.3196
H -4.3029 -0.8606 0.0703
H -0.8759 -2.0857 -1.1070
C -2.7337 0.0111 -1.1198
H -1.0015 -1.4650 -2.7505
H -3.1025 1.0232 -0.9281
H -0.6462 -0.1680 2.1858
C -0.5557 0.4377 0.1160
C 2.0409 -0.5722 2.0195
H 2.3425 -2.3737 -2.0842
H 0.9163 1.5620 -1.9025
C -1.0554 -0.4867 1.2298
C -3.2151 -0.9026 -0.0001
H 1.2051 -0.4362 -2.5625
H -0.6888 -1.5014 1.0596
H -3.1531 -0.3019 -2.0788
H -2.9233 0.5125 1.5848
H -2.9559 -1.9404 -0.2232
H -0.8682 1.4591 0.3648
N 1.7468 0.6080 1.2203
H -2.8991 -1.1573 2.1236

**CC(=O)OC[C@@H](Cl)c1ccncc1, C9H10ClNO2**

Rotational constants (GHz): 0.807, 0.605, 0.402

23
C9H10ClNO2
Cl 1.9527 -0.5738 2.6913
C -0.5475 -0.1556 1.8882
H -0.6885 -1.2135 2.0910
C -1.6814 1.4694 0.6155
C 1.4928 -0.2616 -2.2804
C 1.4465 -2.3592 -1.4041
H 1.0759 1.1671 1.3996
H 1.2485 1.3944 -0.9300
O -1.0973 2.3418 1.2055
H -3.5907 1.1269 -0.2666
C 1.1665 -0.5054 0.0798
C 1.2953 0.3180 -1.0314
N 1.5684 -1.5773 -2.4820
H 1.5161 -3.4243 -1.5824
H 1.1721 -2.5666 0.7143
H -2.8741 2.7256 -0.6069
C 0.8830 0.0998 1.4231
O -1.4970 0.1568 0.8657
C 1.2461 -1.8801 -0.1174
H -2.2630 1.2587 -1.4093
C -2.6737 1.6674 -0.4874
H -0.7504 0.4297 2.7824
H 1.5997 0.3619 -3.1586